A relaxed molecule, computed positions (Å). Atoms in the order of the SMILES, hydrogens last

atom x y z
C1 0.807 -1.689 4.146
C2 0.559 -0.874 3.110
C3 -0.156 -1.351 1.941
C4 -0.475 -0.662 0.827
C5 -0.158 0.757 0.562
O6 0.397 1.496 1.356
C7 -0.612 1.300 -0.785
N8 -0.381 0.374 -1.876
C9 1.045 0.215 -2.113
C10 -1.045 0.830 -3.084
H11 1.335 -1.343 5.020
H12 0.480 -2.721 4.134
H13 0.880 0.156 3.122
H14 -0.465 -2.391 1.981
H15 -0.997 -1.170 0.028
H16 -0.118 2.271 -0.931
H17 -1.688 1.479 -0.707
H18 1.202 -0.511 -2.908
H19 1.523 1.163 -2.403
H20 1.535 -0.154 -1.213
H21 -2.117 0.906 -2.908
H22 -0.877 0.110 -3.883
H23 -0.676 1.810 -3.420

Bonds of each atom but hydrogen, with their lengths:
C1: C2 1.341, H11 1.078, H12 1.083
C2: C1 1.341, C3 1.451, H13 1.079
C3: C2 1.451, C4 1.348, H14 1.086
C4: C3 1.348, C5 1.478, H15 1.081
C5: C4 1.478, O6 1.218, C7 1.522
O6: C5 1.218
C7: C5 1.522, N8 1.450, H16 1.099, H17 1.094
N8: C7 1.450, C9 1.454, C10 1.452
C9: N8 1.454, H18 1.088, H19 1.101, H20 1.089
C10: N8 1.452, H21 1.089, H22 1.089, H23 1.100

Double bonds: C1=C2, C3=C4, C5=O6

SMILES: C=C/C=C\C(=O)CN(C)C